Computed proton affinity by substituent (gas phase, 298.15 K, from a machine-learned potential, ±2 kJ/mol)

{"substituent": "H", "molecule": "CP(C)CNC(=O)CN", "product": "CP(C)CNC(=[OH+])CN", "proton_affinity_kj_per_mol": 928.8}
{"substituent": "trifluoromethyl", "molecule": "CP(C)CNC(=O)C(N)C(F)(F)F", "product": "CP(C)CNC(=[OH+])C(N)C(F)(F)F", "proton_affinity_kj_per_mol": 902.6}
{"substituent": "4-chlorophenyl", "molecule": "CP(C)CNC(=O)C(N)c1ccc(Cl)cc1", "product": "CP(C)CNC(=[OH+])C(N)c1ccc(Cl)cc1", "proton_affinity_kj_per_mol": 932.3}
{"substituent": "aminomethyl", "molecule": "CP(C)CNC(=O)C(N)CN", "product": "CP(C)CNC(=[OH+])C(N)CN", "proton_affinity_kj_per_mol": 964.4}
{"substituent": "4-methylphenyl", "molecule": "Cc1ccc(C(N)C(=O)NCP(C)C)cc1", "product": "Cc1ccc(C(N)C(=[OH+])NCP(C)C)cc1", "proton_affinity_kj_per_mol": 954.1}